# Proton affinities, computed (gas phase, 298.15 K, machine-learned potential, ±1.9 kJ/mol)

## N#CC1CCC1N

| ion formed | atom | proton affinity (kJ/mol) |
| --- | --- | --- |
| N#CC1CCC1[NH3+] | N | 884 |
| [NH+]#CC1CCC1N | N | 821 |

## COCC(=O)OC(C)C

| ion formed | atom | proton affinity (kJ/mol) |
| --- | --- | --- |
| COCC(=[OH+])OC(C)C | O | 873 |
| C[OH+]CC(=O)OC(C)C | O | 843 |
| COCC(=O)[OH+]C(C)C | O | 801 |

## NC(N)C(=O)NCCl

| ion formed | atom | proton affinity (kJ/mol) |
| --- | --- | --- |
| NC([NH3+])C(=O)NCCl | N | 908 |
| NC(N)C(=[OH+])NCCl | O | 896 |

## CCOc1ccnnc1

| ion formed | atom | proton affinity (kJ/mol) |
| --- | --- | --- |
| CCOc1cc[nH+]nc1 | N | 956 |
| CCOc1ccn[nH+]c1 | N | 939 |
| CC[OH+]c1ccnnc1 | O | 731 |

## CC(=O)NC1CCS1

| ion formed | atom | proton affinity (kJ/mol) |
| --- | --- | --- |
| CC(=[OH+])NC1CCS1 | O | 888 |
| CC(=O)NC1CC[SH+]1 | S | 867 |